Relaxed molecules: computed positions (Å); atoms in the order of the SMILES, hydrogens last

## CC(=O)C[C@H](F)OC(C)=O

C1: at (0.320, 3.116, -0.068)
C2: at (0.025, 1.724, 0.417)
O3: at (-1.085, 1.379, 0.759)
C4: at (1.201, 0.770, 0.469)
C5: at (0.784, -0.636, 0.804)
F6: at (1.911, -1.398, 1.003)
O7: at (0.095, -1.157, -0.297)
C8: at (-0.800, -2.154, -0.021)
C9: at (-1.497, -2.583, -1.271)
O10: at (-0.979, -2.591, 1.080)
H11: at (-0.573, 3.728, 0.002)
H12: at (0.663, 3.078, -1.102)
H13: at (1.124, 3.557, 0.522)
H14: at (1.731, 0.777, -0.484)
H15: at (1.902, 1.123, 1.228)
H16: at (0.171, -0.709, 1.696)
H17: at (-0.764, -2.836, -2.034)
H18: at (-2.132, -3.434, -1.056)
H19: at (-2.097, -1.755, -1.646)

Double bonds: C2=O3, C8=O10

## COc1ccc(C(=C=O)CB(O)O)cc1

C1: at (-0.730, 1.596, -4.000)
O2: at (-1.517, 0.644, -3.313)
C3: at (-1.174, 0.385, -2.023)
C4: at (-0.126, 0.991, -1.345)
C5: at (0.134, 0.644, -0.017)
C6: at (-0.634, -0.304, 0.651)
C7: at (-0.333, -0.655, 2.050)
C8: at (-1.135, -1.472, 2.709)
O9: at (-1.832, -2.197, 3.298)
C10: at (0.868, -0.084, 2.774)
B11: at (2.255, -0.558, 2.176)
O12: at (2.394, -1.697, 1.445)
O13: at (3.360, 0.191, 2.441)
C14: at (-1.689, -0.907, -0.055)
C15: at (-1.957, -0.569, -1.366)
H16: at (-0.784, 2.574, -3.520)
H17: at (-1.144, 1.662, -5.000)
H18: at (0.312, 1.279, -4.058)
H19: at (0.496, 1.731, -1.823)
H20: at (0.952, 1.138, 0.490)
H21: at (0.812, 1.006, 2.796)
H22: at (0.848, -0.395, 3.823)
H23: at (1.548, -2.119, 1.271)
H24: at (4.153, -0.201, 2.068)
H25: at (-2.307, -1.652, 0.429)
H26: at (-2.770, -1.033, -1.905)

Double bonds: C7=C8, C8=O9
Aromatic bonds: C3:C4, C3:C15, C4:C5, C5:C6, C6:C14, C14:C15

## CP(C)[C@H]1NC(=O)[C@@H]1C(C)(C)C

C1: at (0.334, 0.927, 3.530)
P2: at (0.992, -0.140, 2.186)
C3: at (2.448, 0.869, 1.707)
C4: at (-0.199, 0.328, 0.854)
N5: at (-0.290, 1.734, 0.437)
C6: at (0.103, 1.517, -0.856)
O7: at (0.247, 2.254, -1.797)
C8: at (0.242, 0.004, -0.604)
C9: at (-0.640, -0.911, -1.457)
C10: at (-0.647, -2.306, -0.838)
C11: at (-2.068, -0.374, -1.549)
C12: at (-0.036, -0.968, -2.859)
H13: at (0.253, 1.972, 3.225)
H14: at (-0.647, 0.567, 3.841)
H15: at (0.998, 0.871, 4.392)
H16: at (2.940, 0.438, 0.837)
H17: at (2.181, 1.903, 1.491)
H18: at (3.160, 0.851, 2.532)
H19: at (-1.172, -0.097, 1.111)
H20: at (-0.573, 2.574, 0.914)
H21: at (1.280, -0.328, -0.668)
H22: at (-1.228, -2.991, -1.457)
H23: at (-1.087, -2.297, 0.161)
H24: at (0.367, -2.701, -0.755)
H25: at (-2.090, 0.604, -2.029)
H26: at (-2.535, -0.289, -0.567)
H27: at (-2.677, -1.055, -2.144)
H28: at (-0.653, -1.591, -3.510)
H29: at (0.966, -1.397, -2.832)
H30: at (0.030, 0.029, -3.293)

Double bond: C6=O7

## O=CN(CCO)Cc1cccs1

O1: at (-0.575, -2.911, 0.154)
C2: at (-1.304, -1.990, 0.467)
N3: at (-0.884, -0.834, 1.041)
C4: at (-1.796, 0.271, 1.251)
C5: at (-1.576, 1.425, 0.280)
O6: at (-1.658, 1.003, -1.064)
C7: at (0.537, -0.670, 1.295)
C8: at (1.299, -0.123, 0.118)
C9: at (1.370, -0.642, -1.149)
C10: at (2.179, 0.140, -2.018)
C11: at (2.716, 1.232, -1.394)
S12: at (2.233, 1.313, 0.246)
H13: at (-2.393, -2.016, 0.319)
H14: at (-2.807, -0.114, 1.117)
H15: at (-1.704, 0.633, 2.277)
H16: at (-0.620, 1.917, 0.478)
H17: at (-2.365, 2.159, 0.431)
H18: at (-0.834, 0.553, -1.280)
H19: at (0.654, -0.013, 2.159)
H20: at (0.930, -1.653, 1.553)
H21: at (0.874, -1.562, -1.425)
H22: at (2.362, -0.099, -3.053)
H23: at (3.365, 1.985, -1.806)

Double bond: O1=C2
Aromatic bonds: C8:C9, C8:S12, C9:C10, C10:C11, C11:S12

## C[Si](C)(C)[C@H](Br)CC[C@H]1CO1

C1: at (2.732, 0.132, -1.018)
Si2: at (1.904, -0.036, 0.642)
C3: at (2.919, -1.086, 1.798)
C4: at (1.626, 1.651, 1.400)
C5: at (0.198, -0.825, 0.413)
Br6: at (0.468, -2.657, -0.272)
C7: at (-0.747, -0.064, -0.502)
C8: at (-2.161, -0.630, -0.560)
C9: at (-3.048, 0.211, -1.425)
C10: at (-4.436, 0.495, -1.074)
O11: at (-3.418, 1.483, -0.883)
H12: at (2.880, -0.843, -1.484)
H13: at (2.142, 0.747, -1.699)
H14: at (3.709, 0.606, -0.908)
H15: at (3.131, -2.062, 1.363)
H16: at (2.398, -1.245, 2.744)
H17: at (3.869, -0.597, 2.019)
H18: at (2.583, 2.125, 1.625)
H19: at (1.079, 2.314, 0.730)
H20: at (1.067, 1.581, 2.334)
H21: at (-0.273, -0.987, 1.384)
H22: at (-0.324, -0.020, -1.508)
H23: at (-0.805, 0.965, -0.134)
H24: at (-2.139, -1.652, -0.945)
H25: at (-2.581, -0.666, 0.448)
H26: at (-2.779, 0.257, -2.477)
H27: at (-4.840, 0.078, -0.160)
H28: at (-5.154, 0.724, -1.851)

## CC(C)[C@H](O)/C=C/C(=O)[C@@H]1CO1

C1: at (1.927, -1.371, 1.021)
C2: at (0.605, -2.123, 1.069)
C3: at (-0.019, -2.058, 2.459)
C4: at (-0.375, -1.627, -0.003)
O5: at (0.234, -1.868, -1.260)
C6: at (-0.756, -0.193, 0.193)
C7: at (-0.408, 0.814, -0.612)
C8: at (-0.836, 2.196, -0.292)
O9: at (-1.480, 2.489, 0.697)
C10: at (-0.468, 3.277, -1.260)
C11: at (-0.714, 3.083, -2.694)
O12: at (0.604, 3.015, -2.167)
H13: at (2.632, -1.807, 1.729)
H14: at (1.787, -0.323, 1.289)
H15: at (2.367, -1.413, 0.027)
H16: at (0.790, -3.170, 0.817)
H17: at (-0.992, -2.551, 2.488)
H18: at (0.628, -2.549, 3.184)
H19: at (-0.149, -1.025, 2.782)
H20: at (-1.288, -2.228, 0.091)
H21: at (-0.394, -1.633, -1.947)
H22: at (-1.359, 0.041, 1.064)
H23: at (0.216, 0.659, -1.482)
H24: at (-0.503, 4.277, -0.849)
H25: at (-0.926, 3.950, -3.305)
H26: at (-1.121, 2.140, -3.037)

Double bonds: C6=C7, C8=O9